# Computed bond lengths and angles (isolated molecules, atoms numbered as in the SMILES, hydrogens last)

## O=C(N[C@@H]1CC[C@H](OC(F)(F)F)CC1)[C@H]1CN[C@H]2CC[C@H]21

bond: length (Å)
- O1=C2: 1.221
- C2-N3: 1.358
- N3-C4: 1.455
- C4-C5: 1.525
- C5-C6: 1.528
- C6-C7: 1.517
- C7-O8: 1.451
- O8-C9: 1.332
- C9-F10: 1.341
- C9-F11: 1.321
- C9-F12: 1.343
- C7-C13: 1.514
- C13-C14: 1.526
- C2-C15: 1.514
- C15-C16: 1.537
- C16-N17: 1.465
- N17-C18: 1.457
- C18-C19: 1.545
- C19-C20: 1.548
- C20-C21: 1.551
- C14-C4: 1.529
- C21-C15: 1.530
- C21-C18: 1.571

angle: value (degrees)
- O1-C2-N3: 122.0
- O1-C2-C15: 122.3
- N3-C2-C15: 115.6
- C2-N3-C4: 121.5
- N3-C4-C5: 109.7
- N3-C4-C14: 111.1
- C5-C4-C14: 110.6
- C4-C5-C6: 112.4
- C5-C6-C7: 110.5
- C6-C7-O8: 108.8
- C6-C7-C13: 111.8
- O8-C7-C13: 107.7
- C7-O8-C9: 115.6
- O8-C9-F10: 112.7

## O=C(N[C@@H]1CC[C@H](OC(F)(F)F)CC1)[C@H]1CN[C@H]2CC[C@@H]21

bond: length (Å)
- O1=C2: 1.221
- C2-N3: 1.358
- N3-C4: 1.450
- C4-C5: 1.522
- C5-C6: 1.525
- C6-C7: 1.517
- C7-O8: 1.458
- O8-C9: 1.331
- C9-F10: 1.341
- C9-F11: 1.341
- C9-F12: 1.322
- C7-C13: 1.518
- C13-C14: 1.525
- C2-C15: 1.512
- C15-C16: 1.570
- C16-N17: 1.509
- N17-C18: 1.449
- C18-C19: 1.550
- C19-C20: 1.571
- C20-C21: 1.550
- C14-C4: 1.527
- C21-C15: 1.521
- C21-C18: 1.495

angle: value (degrees)
- O1-C2-N3: 122.2
- O1-C2-C15: 122.4
- N3-C2-C15: 115.3
- C2-N3-C4: 121.9
- N3-C4-C5: 110.0
- N3-C4-C14: 111.5
- C5-C4-C14: 110.8
- C4-C5-C6: 110.8
- C5-C6-C7: 111.8
- C6-C7-O8: 106.9
- C6-C7-C13: 111.9
- O8-C7-C13: 108.6
- C7-O8-C9: 115.5
- O8-C9-F10: 112.9

## NCOc1cccc(C=O)c1

bond: length (Å)
- N1-C2: 1.423
- C2-O3: 1.438
- O3-C4: 1.356
- C4:C5: 1.403
- C5:C6: 1.383
- C6:C7: 1.394
- C7:C8: 1.387
- C8-C9: 1.477
- C9=O10: 1.210
- C8:C11: 1.399
- C11:C4: 1.388

angle: value (degrees)
- N1-C2-O3: 115.8
- C2-O3-C4: 117.8
- O3-C4-C5: 115.3
- O3-C4-C11: 125.1
- C5-C4-C11: 119.6
- C4-C5-C6: 120.7
- C5-C6-C7: 120.1
- C6-C7-C8: 119.1
- C7-C8-C9: 119.3
- C7-C8-C11: 121.3
- C9-C8-C11: 119.4
- C8-C9-O10: 124.3
- C8-C11-C4: 119.2

## COCOC(=O)/C=C\[C@H]1CO1

bond: length (Å)
- C1-O2: 1.420
- O2-C3: 1.376
- C3-O4: 1.438
- O4-C5: 1.351
- C5=O6: 1.208
- C5-C7: 1.476
- C7=C8: 1.339
- C8-C9: 1.471
- C9-C10: 1.469
- C10-O11: 1.420
- O11-C9: 1.438

angle: value (degrees)
- C1-O2-C3: 114.0
- O2-C3-O4: 111.8
- C3-O4-C5: 117.3
- O4-C5-O6: 124.0
- O4-C5-C7: 109.6
- O6-C5-C7: 126.4
- C5-C7-C8: 124.5
- C7-C8-C9: 127.9
- C8-C9-C10: 118.5
- C8-C9-O11: 113.8
- C10-C9-O11: 58.5
- C9-C10-O11: 59.7
- C10-O11-C9: 61.9

## C=C[C@H](NC(C)=O)S/C=C/c1ccco1

bond: length (Å)
- C1=C2: 1.331
- C2-C3: 1.498
- C3-N4: 1.433
- N4-C5: 1.370
- C5-C6: 1.507
- C5=O7: 1.217
- C3-S8: 1.837
- S8-C9: 1.748
- C9=C10: 1.342
- C10-C11: 1.441
- C11:C12: 1.364
- C12:C13: 1.429
- C13:C14: 1.355
- C14:O15: 1.359
- O15:C11: 1.363

angle: value (degrees)
- C1-C2-C3: 124.9
- C2-C3-N4: 113.8
- C2-C3-S8: 106.8
- N4-C3-S8: 111.8
- C3-N4-C5: 121.1
- N4-C5-C6: 115.2
- N4-C5-O7: 122.5
- C6-C5-O7: 122.3
- C3-S8-C9: 98.8
- S8-C9-C10: 121.5
- C9-C10-C11: 124.2
- C10-C11-C12: 131.7
- C10-C11-O15: 118.4
- C12-C11-O15: 109.9

## C1CC[C@H](NC[C@H]2CCCCN2CS[C@@H]2CCNCN2)OC1

bond: length (Å)
- C1-C2: 1.524
- C2-C3: 1.525
- C3-C4: 1.518
- C4-N5: 1.427
- N5-C6: 1.459
- C6-C7: 1.532
- C7-C8: 1.527
- C8-C9: 1.525
- C9-C10: 1.523
- C10-C11: 1.519
- C11-N12: 1.459
- N12-C13: 1.452
- C13-S14: 1.810
- S14-C15: 1.855
- C15-C16: 1.523
- C16-C17: 1.520
- C17-N18: 1.460
- N18-C19: 1.454
- C19-N20: 1.452
- C4-O21: 1.432
- O21-C22: 1.418
- C22-C1: 1.517
- N12-C7: 1.468
- N20-C15: 1.444

angle: value (degrees)
- C2-C1-C22: 109.6
- C1-C2-C3: 110.2
- C2-C3-C4: 110.8
- C3-C4-N5: 111.2
- C3-C4-O21: 110.2
- N5-C4-O21: 109.7
- C4-N5-C6: 114.2
- N5-C6-C7: 109.8
- C6-C7-C8: 112.7
- C6-C7-N12: 114.0
- C8-C7-N12: 108.9
- C7-C8-C9: 112.0
- C8-C9-C10: 110.4
- C9-C10-C11: 110.7